Deprotonation enthalpies of O=C(C=CCO)CC1CCC1 (computed, gas phase, 298.15 K, machine-learned potential, ±2 kJ/mol):

| ion formed | atom | deprotonation enthalpy (kJ/mol) |
| --- | --- | --- |
| O=C(C=CCO)[CH-]C1CCC1 | C | 1457.8 |
| O=C(C=CC[O-])CC1CCC1 | O | 1521.4 |